Conformers, calculated (gas phase, atoms numbered as in the SMILES, hydrogens last, ±0.004 eV)

COCC(=N)[SiH3]

| conformer | shape | relative energy (eV) |
| --- | --- | --- |
| 1 | C1-O2-C3-C4 -173°; O2-C3-C4-N5 -159° | 0.000 |
| 2 | C1-O2-C3-C4 -77°; O2-C3-C4-N5 146° | 0.014 |
| 3 | C1-O2-C3-C4 -180°; O2-C3-C4-N5 0°; hydrogen bond N5-H···O2 2.16 Å | 0.033 |
| 4 | C1-O2-C3-C4 -84°; O2-C3-C4-N5 -8°; hydrogen bond N5-H···O2 2.23 Å | 0.055 |
| 5 | C1-O2-C3-C4 -69°; O2-C3-C4-N5 130° | 0.135 |

C(#C[C@@H]1CNCO[C@@H]1Oc1ccccc1)[C@@H]1CCCCCN1

| conformer | shape | relative energy (eV) |
| --- | --- | --- |
| 1 | O7-C8-O9-C10 76°; C8-O9-C10-C11 -13°; C2 on C3 axial; O9 on C8 equatorial | 0.000 |
| 2 | O7-C8-O9-C10 76°; C8-O9-C10-C11 170°; C2 on C3 axial; O9 on C8 equatorial | 0.003 |
| 3 | O7-C8-O9-C10 74°; C8-O9-C10-C11 -11°; C2 on C3 equatorial; O9 on C8 axial | 0.018 |
| 4 | O7-C8-O9-C10 76°; C8-O9-C10-C11 -12°; C2 on C3 axial; O9 on C8 equatorial | 0.043 |
| 5 | O7-C8-O9-C10 65°; C8-O9-C10-C11 52°; C2 on C3 axial; O9 on C8 equatorial | 0.080 |